Reaction thermochemistry (computed, isolated molecules, 298.15 K, ±0.9 kcal/mol):

reaction: type, reaction enthalpy (kcal/mol)
COC(=O)CC(C)(C)Cc1ccccc1 + O (water) ⇌ CC(C)(CC(=O)O)Cc1ccccc1 + CO (methanol): hydrolysis of the C(=O)-O bond, 5.2
COC(=O)CC(C)(C)Cc1ccccc1 + ClCl (chlorine) ⇌ CC(C)(CC(=O)OCCl)Cc1ccccc1 + Cl (hydrogen chloride): chlorination of a saturated carbon, -27.8
COC(=O)CC(C)(C)Cc1ccccc1 + ClCl (chlorine) ⇌ COC(=O)CC(C)(C)C(Cl)c1ccccc1 + Cl (hydrogen chloride): chlorination of a saturated carbon, -28.7
COC(=O)CC(C)(C)Cc1ccccc1 + O[N+](=O)[O-] (nitric acid) ⇌ COC(=O)CC(C)(C)Cc1cccc([N+](=O)[O-])c1 + O (water): nitration of the aromatic ring with nitric acid, -31.5